## Tautomers (calculated, gas phase, 298.15 K, machine-learned potential, ±1.9 kJ/mol)

tautomer A         tautomer B         ΔH (A to B) (kJ/mol)  ΔG (A to B) (kJ/mol)
NCC=CC(=O)CC(N)=O  N=C(O)C=C(O)C=CCN  60.2                  63.3
NCC=CC(=O)CC(N)=O  NCC=CC(O)=CC(N)=O  -2.8                  -2.8
NCC=CC(=O)CC(N)=O  NCC=CC(=O)C=C(N)O  18.7                  19.1
NCC=CC(=O)CC(N)=O  N=C(O)CC(=O)C=CCN  54.2                  54.2